Bond strengths, computed (isolated molecules, 298.15 K, machine-learned potential, ±0.5 kcal/mol)

CC(=S)c1ccc(N)cc1:

bond: radicals formed | bond dissociation enthalpy (kcal/mol)
C-C: methyl radical ([CH3]) + Nc1ccc([C]=S)cc1 | 82.7
C-C: C[C]=S + Nc1cc[c]cc1 | 102.1
C-N: CC(=S)c1cc[c]cc1 + amino radical ([NH2]) | 106.3
C-H: [CH2]C(=S)c1ccc(N)cc1 + hydrogen atom ([H]) | 86.2
C-H: CC(=S)c1[c]cc(N)cc1 + hydrogen atom ([H]) | 111.3
C-H: CC(=S)c1c[c]c(N)cc1 + hydrogen atom ([H]) | 113.4
N-H: CC(=S)c1ccc([NH])cc1 + hydrogen atom ([H]) | 90.7

CC(=S)c1ccco1:

C-C: methyl radical ([CH3]) + S=[C]c1ccco1 | 84.3
C-C: C[C]=S + [c]1ccco1 | 110.2
C-H: [CH2]C(=S)c1ccco1 + hydrogen atom ([H]) | 85.5
C-H: CC(=S)c1[c]cco1 + hydrogen atom ([H]) | 120.3
C-H: CC(=S)c1c[c]co1 + hydrogen atom ([H]) | 120.2
C-H: CC(=S)c1cc[c]o1 + hydrogen atom ([H]) | 119.3

CC(C)(C)C(=S)CCC(=O)O:

C-C: methyl radical ([CH3]) + C[C](C)C(=S)CCC(=O)O | 68.6
C-C: tert-butyl radical (C[C](C)C) + O=C(O)CC[C]=S | 80.9
C-C: CC(C)(C)[C]=S + [CH2]CC(=O)O | 83.5
C-C: [CH2]C(=S)C(C)(C)C + [CH2]C(=O)O | 68.7
C-C: [CH2]CC(=S)C(C)(C)C + O=[C]O | 94.9
C-O: CC(C)(C)C(=S)CC[C]=O + hydroxyl radical ([OH]) | 110.2
C-H: [CH2]C(C)(C)C(=S)CCC(=O)O + hydrogen atom ([H]) | 102.0
C-H: CC(C)(C)C(=S)[CH]CC(=O)O + hydrogen atom ([H]) | 82.0
C-H: CC(C)(C)C(=S)C[CH]C(=O)O + hydrogen atom ([H]) | 95.3
O-H: CC(C)(C)C(=S)CCC([O])=O + hydrogen atom ([H]) | 110.1

CC(C)(C)C(=S)CCN:

C-C: methyl radical ([CH3]) + C[C](C)C(=S)CCN | 68.2
C-C: tert-butyl radical (C[C](C)C) + NCC[C]=S | 80.3
C-C: CC(C)(C)[C]=S + [CH2]CN | 83.2
C-C: [CH2]C(=S)C(C)(C)C + [CH2]N | 64.4
C-N: [CH2]CC(=S)C(C)(C)C + amino radical ([NH2]) | 86.9
C-H: [CH2]C(C)(C)C(=S)CCN + hydrogen atom ([H]) | 101.4
C-H: CC(C)(C)C(=S)[CH]CN + hydrogen atom ([H]) | 82.8
C-H: CC(C)(C)C(=S)C[CH]N + hydrogen atom ([H]) | 89.0
N-H: CC(C)(C)C(=S)CC[NH] + hydrogen atom ([H]) | 100.5

CC(C)(C)C(=S)COC(F)(F)F:

C-C: methyl radical ([CH3]) + C[C](C)C(=S)COC(F)(F)F | 65.0
C-C: tert-butyl radical (C[C](C)C) + FC(F)(F)OC[C]=S | 79.2
C-C: CC(C)(C)[C]=S + [CH2]OC(F)(F)F | 79.4
C-O: [CH2]C(=S)C(C)(C)C + [O]C(F)(F)F | 76.3
C-O: CC(C)(C)C(=S)C[O] + F[C](F)F | 102.1
C-F: CC(C)(C)C(=S)CO[C](F)F + fluorine atom ([F]) | 128.0
C-H: [CH2]C(C)(C)C(=S)COC(F)(F)F + hydrogen atom ([H]) | 101.6
C-H: CC(C)(C)C(=S)[CH]OC(F)(F)F + hydrogen atom ([H]) | 77.9

CC(C)(C)CC(N)=S:

C-C: methyl radical ([CH3]) + C[C](C)CC(N)=S | 86.0
C-C: tert-butyl radical (C[C](C)C) + [CH2]C(N)=S | 76.6
C-C: [CH2]C(C)(C)C + N[C]=S | 84.7
C-N: CC(C)(C)C[C]=S + amino radical ([NH2]) | 96.7
C-H: [CH2]C(C)(C)CC(N)=S + hydrogen atom ([H]) | 101.1
C-H: CC(C)(C)[CH]C(N)=S + hydrogen atom ([H]) | 92.3
N-H: CC(C)(C)CC([NH])=S + hydrogen atom ([H]) | 94.8